## Reaction enthalpies from bond strengths, computed (isolated molecules, 298.15 K, bond dissociation enthalpies in kcal/mol, ±0.6 kcal/mol)

COC(=O)CC(=O)CC(=O)OC + ammonia, N → COC(N)=O + COC(=O)CC(C)=O; broken C-C in COC(=O)CC(=O)CC(=O)OC 87.4, N-H in ammonia, N 107.2; formed C-N in COC(N)=O 104.2, C-H in COC(=O)CC(C)=O 96.1; ΔH 194.6 - 200.3 = -5.7 kcal/mol